Reaction enthalpies from bond strengths, calculated (isolated molecules, 298.15 K, bond dissociation enthalpies in kJ/mol, from a machine-learned potential, ±1.9 kJ/mol):

OCN=Cc1ccco1 + N -> NCO + N=Cc1ccco1
Broken: C-N in OCN=Cc1ccco1 322.0, N-H in N 448.6
Formed: C-N in NCO 368.7, N-H in N=Cc1ccco1 387.2
ΔH = 770.6 - 755.9 = 14.7 kJ/mol

C#CC=NN + S -> C#CS + C=NN
Broken: C-C in C#CC=NN 545.7, S-H in S 380.5
Formed: C-S in C#CS 449.8, C-H in C=NN 424.4
ΔH = 926.2 - 874.2 = 52.0 kJ/mol